# Heats of reaction (computed, isolated molecules, 298.15 K, ±0.4 to 1.1 kcal/mol)

reaction: type; reaction enthalpy (kcal/mol)
- C=CC=Cc1ccncc1 + hydrogen chloride (Cl) -> ClCCC=Cc1ccncc1: addition of hydrogen chloride to the C=C bond; -10.1
- C=CC=Cc1ccncc1 + hydrogen bromide (Br) -> CC(Br)C=Cc1ccncc1: addition of hydrogen bromide to the C=C bond; -14.6
- C=CC=Cc1ccncc1 + ethylene (C=C) -> C1=CC(c2ccncc2)CCC1: Diels-Alder reaction with ethylene; -36.9
- C=CC=Cc1ccncc1 + hydrogen ([H][H]) -> CCC=Cc1ccncc1: hydrogenation of the C=C bond; -25.8
- N#CCCC(=O)OP(=O)(O)O + water (O) -> NC(=O)CCC(=O)OP(=O)(O)O: addition of water to the C≡N bond; -20.2
- N#CCCC(=O)OP(=O)(O)O + chlorine (ClCl) -> N#CC(Cl)CC(=O)OP(=O)(O)O + hydrogen chloride (Cl): chlorination of a saturated carbon; -21.7
- N#CCCC(=O)OP(=O)(O)O + chlorine (ClCl) -> N#CCC(Cl)C(=O)OP(=O)(O)O + hydrogen chloride (Cl): chlorination of a saturated carbon; -22.4
- N#CCCC(=O)OP(=O)(O)O + methane (C) -> hydrogen cyanide (C#N) + CCCC(=O)OP(=O)(O)O: exchange of groups with methane; 7.6
- C=CCCCCCC(=O)O + hydrogen bromide (Br) -> CC(Br)CCCCCC(=O)O: addition of hydrogen bromide to the C=C bond; -19.4
- C=CCCCCCC(=O)O + water (O) -> CC(O)CCCCCC(=O)O: addition of water to the C=C bond; -11.4
- C=CCCCCCC(=O)O + 1,3-butadiene (C=CC=C) -> O=C(O)CCCCCC1CC=CCC1: Diels-Alder reaction with 1,3-butadiene; -39.1
- C=CCCCCCC(=O)O + methanol (CO) -> C=CCCCCCC(=O)OC + water (O): esterification with methanol; -4.6
- CC(C)c1cscc1C(C)(C)C + nitric acid (O[N+](=O)[O-]) -> CC(C)c1csc([N+](=O)[O-])c1C(C)(C)C + water (O): nitration of the aromatic ring with nitric acid; -18.1
- CC(C)c1cscc1C(C)(C)C + chlorine (ClCl) -> CC(C)c1c(C(C)(C)C)csc1Cl + hydrogen chloride (Cl): chlorination of the aromatic ring; -25.2
- CC(C)c1cscc1C(C)(C)C + methane (C) -> isobutane (CC(C)C) + Cc1cscc1C(C)C: exchange of groups with methane; 1.7
- CC(C)c1cscc1C(C)(C)C + chlorine (ClCl) -> CC(C)c1csc(Cl)c1C(C)(C)C + hydrogen chloride (Cl): chlorination of the aromatic ring; -20.6
- O=C(OC1CCC(OC(F)(F)F)CN1)c1nncs1 + nitric acid (O[N+](=O)[O-]) -> O=C(OC1CCC(OC(F)(F)F)CN1)c1nnc([N+](=O)[O-])s1 + water (O): nitration of the aromatic ring with nitric acid; -22.3
- O=C(OC1CCC(OC(F)(F)F)CN1)c1nncs1 + chlorine (ClCl) -> O=C(OC1CCC(OC(F)(F)F)C(Cl)N1)c1nncs1 + hydrogen chloride (Cl): chlorination of a saturated carbon; -36.3
- O=C(OC1CCC(OC(F)(F)F)CN1)c1nncs1 + methane (C) -> Cc1nncs1 + O=COC1CCC(OC(F)(F)F)CN1: exchange of groups with methane; -0.2
- O=C(OC1CCC(OC(F)(F)F)CN1)c1nncs1 + chlorine (ClCl) -> O=C(OC1CCC(OC(F)(F)F)CN1)c1nnc(Cl)s1 + hydrogen chloride (Cl): chlorination of the aromatic ring; -28.9
- CCC([SiH3])Br + chlorine (ClCl) -> CCC([SiH3])(Cl)Br + hydrogen chloride (Cl): chlorination of a saturated carbon; -27.0
- CCC([SiH3])Br + ammonia (N) -> CCC(N)[SiH3] + hydrogen bromide (Br): exchange of bromine for amino; 8.0
- CCC([SiH3])Br -> CC=C[SiH3] + hydrogen bromide (Br): loss of hydrogen bromide; 14.6
- CCC([SiH3])Br + methane (C) -> propane (CCC) + [SiH3]CBr: exchange of groups with methane; 4.3
- O=C(O)CN(CCO)C(=O)O + chlorine (ClCl) -> O=C(O)C(Cl)N(CCO)C(=O)O + hydrogen chloride (Cl): chlorination of a saturated carbon; -22.8
- O=C(O)CN(CCO)C(=O)O -> CN(CCO)C(=O)O + carbon dioxide (O=C=O): loss of carbon dioxide; -5.2
- O=C(O)CN(CCO)C(=O)O -> C=CN(CC(=O)O)C(=O)O + water (O): loss of water; 8.4
- O=C(O)CN(CCO)C(=O)O + water (O) -> O=C(O)CNCCO + O=C(O)O: hydrolysis of the C(=O)-N bond; 9.2
- Cc1cc(Br)no1 + nitric acid (O[N+](=O)[O-]) -> Cc1onc(Br)c1[N+](=O)[O-] + water (O): nitration of the aromatic ring with nitric acid; -22.2
- Cc1cc(Br)no1 + hydrogen chloride (Cl) -> Cc1cc(Cl)no1 + hydrogen bromide (Br): exchange of bromine for chlorine; 1.0
- Cc1cc(Br)no1 + chlorine (ClCl) -> ClCc1cc(Br)no1 + hydrogen chloride (Cl): chlorination of a saturated carbon; -22.8